Tautomeric equilibria (calculated, isolated molecules, 298.15 K, ±0.6 kcal/mol):

| tautomer A | tautomer B | ΔH (A to B) (kcal/mol) | ΔG (A to B) (kcal/mol) |
| --- | --- | --- | --- |
| CC(=O)CNc1cccc(C(C)(C)C)c1 | CC(O)C=Nc1cccc(C(C)(C)C)c1 | 7.8 | 8.5 |
| CC(=O)CNc1cccc(C(C)(C)C)c1 | C=C(O)CNc1cccc(C(C)(C)C)c1 | 11.0 | 12.2 |
| CC(=O)CNc1cccc(C(C)(C)C)c1 | CC(O)=CNc1cccc(C(C)(C)C)c1 | 7.0 | 7.8 |
| CC(=O)CNc1cccc(C(C)=O)c1 | C=C(O)c1cccc(N=CC(C)O)c1 | 21.1 | 22.2 |
| CC(=O)CNc1cccc(C(C)=O)c1 | C=C(O)c1cccc(NCC(C)=O)c1 | 13.1 | 13.5 |
| CC(=O)CNc1cccc(C(C)=O)c1 | C=C(O)c1cccc(NC=C(C)O)c1 | 20.2 | 21.4 |
| CC(=O)CNc1cccc(C(C)=O)c1 | C=C(O)CNc1cccc(C(C)=O)c1 | 12.3 | 13.6 |
| CC(=O)CNc1cccc(C(C)C)c1 | CC(O)=CNc1cccc(C(C)C)c1 | 7.1 | 7.8 |
| CC(=O)CNc1cccc(C(C)C)c1 | C=C(O)CNc1cccc(C(C)C)c1 | 11.1 | 12.2 |
| CC(=O)CNc1cccc(C(C)C)c1 | CC(O)C=Nc1cccc(C(C)C)c1 | 7.8 | 8.5 |
| CC(=O)CNc1cccc(C=O)c1 | CC(O)C=Nc1cccc(C=O)c1 | 9.1 | 9.8 |
| CC(=O)CNc1cccc(C=O)c1 | CC(O)=CNc1cccc(C=O)c1 | 7.8 | 8.6 |
| CC(=O)CNc1cccc(C=O)c1 | C=C(O)CNc1cccc(C=O)c1 | 13.0 | 14.1 |
| CC(=O)CNc1cccc(Cc2ccccc2)c1 | CC(O)C=Nc1cccc(Cc2ccccc2)c1 | 8.0 | 8.7 |
| CC(=O)CNc1cccc(Cc2ccccc2)c1 | CC(O)=CNc1cccc(Cc2ccccc2)c1 | 7.3 | 8.0 |
| CC(=O)CNc1cccc(Cc2ccccc2)c1 | C=C(O)CNc1cccc(Cc2ccccc2)c1 | 12.0 | 13.2 |
| CC(=O)CNc1cccc(Cl)c1 | C=C(O)CNc1cccc(Cl)c1 | 12.3 | 13.5 |
| CC(=O)CNc1cccc(Cl)c1 | CC(O)C=Nc1cccc(Cl)c1 | 8.7 | 9.4 |
| CC(=O)CNc1cccc(Cl)c1 | CC(O)=CNc1cccc(Cl)c1 | 7.5 | 8.3 |